## Conformers (computed, gas phase, atoms numbered as in the SMILES, hydrogens last, ±0.004 eV)

### C[C@@H](CCc1nccnn1)O[C@H]1[C@@H]2N[C@@H]2C[C@@]1(C)Cc1nnn[nH]1

conformer,shape,relative energy (eV)
1,C1-C2-C3-C4 172°; C2-C3-C4-C5 51°; C3-C4-C5-N6 62°; C1-C2-O11-C12 60°; C2-O11-C12-C13 50°; hydrogen bond N24-H···O11 2.08 Å,0.000
2,C1-C2-C3-C4 64°; C2-C3-C4-C5 125°; C3-C4-C5-N6 141°; C1-C2-O11-C12 87°; C2-O11-C12-C13 92°; hydrogen bond N24-H···N10 2.21 Å; hydrogen bond N24-H···O11 2.08 Å,0.059
3,C1-C2-C3-C4 -178°; C2-C3-C4-C5 -76°; C3-C4-C5-N6 140°; C1-C2-O11-C12 74°; C2-O11-C12-C13 80°,0.082
4,C1-C2-C3-C4 179°; C2-C3-C4-C5 -89°; C3-C4-C5-N6 124°; C1-C2-O11-C12 85°; C2-O11-C12-C13 75°; hydrogen bond N24-H···O11 1.98 Å,0.088
5,C1-C2-C3-C4 44°; C2-C3-C4-C5 64°; C3-C4-C5-N6 64°; C1-C2-O11-C12 44°; C2-O11-C12-C13 57°; hydrogen bond N24-H···O11 2.08 Å,0.089

### CC#C[C@@H](O)/C=C\C(=O)SC

conformer,shape,relative energy (eV)
1,C3-C4-O5-H16 -165°; C3-C4-C6-C7 166°; C6-C7-C8-O9 15°; C7-C8-S10-C11 -180°; hydrogen bond O5-H···O9 2.01 Å,0.000
2,C3-C4-O5-H16 61°; C3-C4-C6-C7 -75°; C6-C7-C8-O9 -9°; C7-C8-S10-C11 -179°; hydrogen bond O5-H···O9 1.83 Å,0.014
3,C3-C4-O5-H16 61°; C3-C4-C6-C7 -78°; C6-C7-C8-O9 -7°; C7-C8-S10-C11 -179°; hydrogen bond O5-H···O9 1.82 Å,0.014
4,C3-C4-O5-H16 61°; C3-C4-C6-C7 -78°; C6-C7-C8-O9 -6°; C7-C8-S10-C11 -179°; hydrogen bond O5-H···O9 1.82 Å,0.014
5,C3-C4-O5-H16 62°; C3-C4-C6-C7 -83°; C6-C7-C8-O9 -1°; C7-C8-S10-C11 -179°; hydrogen bond O5-H···O9 1.82 Å,0.015